# Reaction thermochemistry, calculated (isolated molecules, 298.15 K, ±0.4 to 1 kcal/mol)

reaction	type	heat of reaction (kcal/mol)
CSCC(N)(O)CO + ClCl (chlorine) -> CSCC(N)(O)C(O)Cl + Cl (hydrogen chloride)	chlorination of a saturated carbon	-34.0
CSCC(N)(O)CO -> CSCC(N)(O)C=O + [H][H] (hydrogen)	loss of hydrogen from the alcohol	19.2
CSCC(N)(O)CO + OO (hydrogen peroxide) -> CS(=O)CC(N)(O)CO + O (water)	oxidation of the sulfur atom with hydrogen peroxide	-55.3
CSCC(N)(O)CO -> CSCC(N)=CO + O (water)	loss of water	10.5
CSCC(N)(O)CO -> CSC=C(N)CO + O (water)	loss of water	11.2
CSCC(N)(O)CO + C (methane) -> CO (methanol) + CSCC(C)(N)O	exchange of groups with methane	6.8
CSCC(N)(O)CO + ClCl (chlorine) -> CSC(Cl)C(N)(O)CO + Cl (hydrogen chloride)	chlorination of a saturated carbon	-28.7
CSCC(N)(O)CO + C (methane) -> CCSC + NC(O)CO	exchange of groups with methane	8.8
Clc1ccc2cc(Cc3ccccc3)oc2c1 + ClCl (chlorine) -> Clc1cc(Cl)c2cc(Cc3ccccc3)oc2c1 + Cl (hydrogen chloride)	chlorination of the aromatic ring	-29.1
Clc1ccc2cc(Cc3ccccc3)oc2c1 + C (methane) -> Cc1cc2ccc(Cl)cc2o1 + Cc1ccccc1 (toluene)	exchange of groups with methane	2.4
Clc1ccc2cc(Cc3ccccc3)oc2c1 + ClCl (chlorine) -> Clc1cc2cc(Cc3ccccc3)oc2cc1Cl + Cl (hydrogen chloride)	chlorination of the aromatic ring	-26.7
Clc1ccc2cc(Cc3ccccc3)oc2c1 + ClCl (chlorine) -> Clc1ccc2cc(C(Cl)c3ccccc3)oc2c1 + Cl (hydrogen chloride)	chlorination of a saturated carbon	-26.2
Clc1ccc2cc(Cc3ccccc3)oc2c1 + O[N+](=O)[O-] (nitric acid) -> O=[N+]([O-])c1cc2cc(Cc3ccccc3)oc2cc1Cl + O (water)	nitration of the aromatic ring with nitric acid	-22.9
Clc1ccc2cc(Cc3ccccc3)oc2c1 + O[N+](=O)[O-] (nitric acid) -> O=[N+]([O-])c1cc(Cl)cc2oc(Cc3ccccc3)cc12 + O (water)	nitration of the aromatic ring with nitric acid	-28.9
C1=NOCC1 + ClCl (chlorine) -> ClC1CC=NO1 + Cl (hydrogen chloride)	chlorination of a saturated carbon	-32.5
C1=NOCC1 + [H][H] (hydrogen) -> C1CNOC1	hydrogenation of the C=N bond	-11.2
C1=NOCC1 + ClCl (chlorine) -> ClC1C=NOC1 + Cl (hydrogen chloride)	chlorination of a saturated carbon	-28.0
COc1ccc(S)nn1 + ClCl (chlorine) -> Sc1ccc(OCCl)nn1 + Cl (hydrogen chloride)	chlorination of a saturated carbon	-28.6
COc1ccc(S)nn1 + O[N+](=O)[O-] (nitric acid) -> COc1cc([N+](=O)[O-])c(S)nn1 + O (water)	nitration of the aromatic ring with nitric acid	-23.7
COc1ccc(S)nn1 + ClCl (chlorine) -> COc1cc(Cl)c(S)nn1 + Cl (hydrogen chloride)	chlorination of the aromatic ring	-28.0
COc1ccc(S)nn1 + O[N+](=O)[O-] (nitric acid) -> COc1nnc(S)cc1[N+](=O)[O-] + O (water)	nitration of the aromatic ring with nitric acid	-20.7
COc1ccc(S)nn1 + ClCl (chlorine) -> COc1nnc(S)cc1Cl + Cl (hydrogen chloride)	chlorination of the aromatic ring	-26.8